**Geometry and vibrations, calculated (gas phase, Å, at the energy minimum)**

**Clc1ccc(-c2ccccc2)nn1, C10H7ClN2**

Frequencies (harmonic, cm-1): 53, 58, 111, 171, 272, 280, 326, 391, 410, 436, 491, 495, 565, 623, 646, 687, 706, 757, 792, 798, 858, 861, 941, 993, 998, 1010, 1015, 1026, 1051, 1057, 1104, 1119, 1171, 1174, 1178, 1203, 1288, 1315, 1346, 1366, 1440, 1483, 1534, 1579, 1617, 1632, 1653, 3180, 3189, 3198, 3208, 3209, 3217, 3225
Zero-point energy: 92.2 kcal/mol
Entropy at 298.15 K (vibrations below 60 cm^-1 counted as 60): 419.8 J/(mol K)
Rotational constants (GHz): 2.923, 0.314, 0.286

20
C10H7ClN2
H 1.7328 -1.1608 -3.5437
C -1.5869 1.1300 2.2236
C 0.7021 -0.6973 -1.7066
H -2.8944 -0.1643 3.3333
C -0.6523 1.2216 1.2013
H -0.0407 -1.4765 -1.7885
H -1.8633 2.0165 2.7764
N 2.5027 1.3684 -1.4652
Cl 3.7834 0.8191 -3.6487
C 2.5445 0.5354 -2.4852
H -0.1912 2.1665 0.9550
C 0.6964 0.1915 -0.6194
N 1.5738 1.1919 -0.5244
C -0.2926 0.0848 0.4738
C 1.6595 -0.5279 -2.6730
C -1.8061 -1.2323 1.8235
C -2.1676 -0.0954 2.5367
C -0.8739 -1.1426 0.7966
H -2.2430 -2.1898 2.0689
H -0.5830 -2.0388 0.2654

**ClC/C=C/CC1CC1, C7H11Cl**

Frequencies (harmonic, cm-1): 35, 68, 106, 124, 213, 288, 310, 371, 437, 527, 712, 778, 810, 828, 843, 890, 922, 945, 987, 1000, 1049, 1075, 1098, 1107, 1138, 1151, 1201, 1205, 1228, 1266, 1281, 1306, 1330, 1368, 1420, 1472, 1484, 1492, 1519, 1722, 3018, 3071, 3089, 3135, 3141, 3147, 3148, 3164, 3164, 3229, 3242
Zero-point energy: 102.4 kcal/mol
Entropy at 298.15 K (vibrations below 60 cm^-1 counted as 60): 398.2 J/(mol K)
Rotational constants (GHz): 4.836, 0.538, 0.519

19
C7H11Cl
H -1.3324 -0.3456 0.6481
C 0.0165 2.4786 0.1521
H 0.4841 -2.5562 -0.4291
C -0.2940 -2.0925 0.1667
H 0.2130 2.9711 1.0916
Cl 0.1081 -3.5971 2.3847
C 0.1457 0.1195 -0.9229
C 0.8194 1.2587 -0.1981
H 1.9808 3.0877 -0.6973
H 0.8769 -0.4472 -1.5025
H 0.7410 2.6176 -1.9444
C 1.0728 2.5490 -0.9188
C -0.5649 -0.7951 0.0242
H -0.5710 0.5414 -1.6343
H -1.4321 -3.8493 0.6471
H 1.5658 0.9574 0.5248
H -1.7993 -2.4296 1.6479
C -1.0143 -2.9684 1.1261
H -1.0161 2.4999 -0.1658

**ClC/C=C\CC1CC1, C7H11Cl**

Frequencies (harmonic, cm-1): 29, 42, 76, 154, 254, 293, 351, 383, 511, 550, 681, 775, 782, 817, 847, 888, 939, 944, 989, 1004, 1016, 1050, 1075, 1079, 1136, 1147, 1200, 1217, 1227, 1266, 1283, 1296, 1316, 1417, 1441, 1475, 1485, 1505, 1522, 1709, 3030, 3085, 3107, 3141, 3144, 3146, 3158, 3167, 3182, 3228, 3241
Zero-point energy: 102.6 kcal/mol
Entropy at 298.15 K (vibrations below 60 cm^-1 counted as 60): 395.5 J/(mol K)
Rotational constants (GHz): 2.585, 0.951, 0.763

19
C7H11Cl
Cl 1.3265 -1.9994 2.1190
H -1.3225 -0.9908 0.7844
H -2.5243 0.2916 1.2533
H 1.2147 2.0714 0.2006
C 2.0250 0.2541 0.7763
C 0.1743 0.5183 -0.9451
C 2.1435 -1.2268 0.7092
H 0.2584 -0.5563 -1.1094
C 1.1915 0.9982 0.0434
C -2.3628 -0.0419 -0.9419
C -1.8878 -0.1195 0.4855
H 0.3489 1.0017 -1.9099
C -1.2294 0.8238 -0.4759
H 3.1785 -1.5490 0.7641
H 1.6833 -1.6514 -0.1747
H -3.3171 0.4230 -1.1353
H -2.1192 -0.8664 -1.5961
H -1.4502 1.8749 -0.3433
H 2.6686 0.7445 1.4956

**CC(=O)O/C=N/C[N+](=O)[O-], C4H6N2O4**

Frequencies (harmonic, cm-1): 24, 36, 49, 99, 101, 154, 237, 311, 360, 394, 468, 562, 589, 635, 652, 759, 920, 932, 1001, 1014, 1073, 1076, 1138, 1210, 1234, 1255, 1361, 1387, 1406, 1414, 1478, 1485, 1505, 1627, 1739, 1840, 3035, 3069, 3138, 3145, 3176, 3189
Zero-point energy: 71.9 kcal/mol
Entropy at 298.15 K (vibrations below 60 cm^-1 counted as 60): 429.7 J/(mol K)
Rotational constants (GHz): 4.401, 0.507, 0.503

16
C4H6N2O4
O 1.0104 -0.2446 0.5035
H -2.4977 1.0150 -0.1799
H -1.0250 -0.5662 0.3505
O -1.4246 0.7806 -2.6418
C 1.1328 -1.5136 1.0367
O 0.1938 -2.2023 1.3072
H -1.9664 2.7262 -0.2103
N -1.8933 1.7239 -2.0323
N -0.3914 1.3620 -0.1944
C 2.5763 -1.8524 1.2019
H 2.6661 -2.8101 1.7003
O -2.5202 2.6519 -2.5146
H 3.0454 -1.8928 0.2206
C -0.2448 0.1776 0.2090
C -1.7355 1.7171 -0.5289
H 3.0741 -1.0720 1.7723

**CC(=O)O/C=N\C[N+](=O)[O-], C4H6N2O4**

Frequencies (harmonic, cm-1): 22, 36, 62, 106, 149, 156, 228, 287, 406, 447, 506, 571, 585, 631, 659, 750, 907, 950, 979, 1006, 1059, 1072, 1088, 1134, 1222, 1274, 1355, 1380, 1405, 1412, 1478, 1485, 1494, 1628, 1732, 1847, 3067, 3093, 3142, 3168, 3188, 3228
Zero-point energy: 72.0 kcal/mol
Entropy at 298.15 K (vibrations below 60 cm^-1 counted as 60): 423.6 J/(mol K)
Rotational constants (GHz): 2.488, 0.828, 0.703

16
C4H6N2O4
H 0.0279 -0.8107 3.2069
C 0.5078 -0.0311 -1.8118
H -0.6194 0.4273 -3.5411
O -1.7982 0.8149 2.5913
C -0.7943 0.2373 -2.4890
N 1.3017 -0.5927 1.5797
O 1.5939 -0.0456 -2.3065
H -0.7148 -1.2464 1.6510
C -0.0128 -0.5801 2.1482
O -0.1033 1.7157 1.5814
H -1.2708 1.0959 -2.0201
H -1.4548 -0.6180 -2.3626
H 2.3403 -0.4380 -0.1854
C 1.3915 -0.4399 0.3309
N -0.6858 0.7802 2.0910
O 0.2912 -0.2687 -0.4637